## Tautomeric equilibria, computed (isolated molecules, 298.15 K, ±0.5 kcal/mol)

tautomer A: tautomer B | ΔH (A to B) (kcal/mol) | ΔG (A to B) (kcal/mol)
- C=C(N)C(O)NCF: CC(N)C(=O)NCF | -21.9 | -22.6
- CC(N)=C(O)NCF: CC(N)C(=O)NCF | -22.7 | -22.7
- CC(=N)C(O)NCF: CC(N)C(=O)NCF | -18.9 | -19.1
- CC(N)C(O)=NCF: CC(N)C(=O)NCF | -13.5 | -13.8
- O=CC1C=CC2=C(CO)C=NC2=C1: O=Cc1ccc2c(CO)c[nH]c2c1 | -37.4 | -36.8
- OC=c1ccc2c(c1)N=CC=2CO: O=Cc1ccc2c(CO)c[nH]c2c1 | -30.7 | -30.7
- O=Cc1ccc2c(c1)N=CC2CO: O=Cc1ccc2c(CO)c[nH]c2c1 | -11.8 | -12.1
- O=C(O)CCC(=C(O)O)c1ccco1: O=C(O)CCC(C(=O)O)c1ccco1 | -16.9 | -17.6
- O=C(O)C(CC=C(O)O)c1ccco1: O=C(O)CCC(C(=O)O)c1ccco1 | -21.4 | -22.1
- OC(O)=CCC(=C(O)O)c1ccco1: O=C(O)CCC(C(=O)O)c1ccco1 | -40.0 | -40.8
- CC(O)=CCC(C)CN: CC(=O)CCC(C)CN | -5.0 | -6.1
- C=C(O)CCC(C)CN: CC(=O)CCC(C)CN | -11.0 | -11.9
- CC(=O)C(=O)C=C1C=CNC=C1: CC(=O)C(=O)Cc1ccncc1 | -8.7 | -9.0
- CC(=O)C(O)=Cc1ccncc1: CC(=O)C(=O)Cc1ccncc1 | 1.7 | 0.8
- C=C(O)C(=O)Cc1ccncc1: CC(=O)C(=O)Cc1ccncc1 | -5.1 | -6.2
- C=C(O)C(=O)C=C1C=CNC=C1: CC(=O)C(=O)Cc1ccncc1 | -14.2 | -15.5